## Electron affinities of radicals (calculated, gas phase, 298.15 K, machine-learned potential, ±0.5 kcal/mol)

radical: anion | electron affinity (kcal/mol)
C[C](N)C(=O)NCF: C[C-](N)C(=O)NCF | 25.9
CC(N)C(=O)[N]CF: CC(N)C(=O)[N-]CF | 74.7
CC1=NN=N[N]1: Cc1nnn[n-]1 | 89.0